Conformers, computed (gas phase, atoms numbered as in the SMILES, hydrogens last, ±0.1 kcal/mol):

**c1cc2c(cn1)C[C@H]1CCCC[C@@H]1CC2**

conformer: shape | energy above the lowest (kcal/mol)
- 1: C7 on C8 equatorial; C14 on C13 equatorial | 0.00
- 2: differs in other angles | 6.80
- 3: differs in other angles | 7.10

**c1cc2c(cn1)C[C@H]1CCNC[C@H]21**

- 1: C7 on C8 equatorial; C3 on C13 equatorial | 0.00
- 2: differs in other angles | 5.35

**c1cc2c(cn1)C[C@H]1CCNC[C@@H]21**

- 1: C7 on C8 axial; C3 on C13 equatorial | 0.00
- 2: differs in other angles | 3.87
- 3: differs in other angles | 4.38

**c1cc2c(cn1)C[C@H]2SCc1ncc[nH]1**

- 1: C7-C8-S9-C10 175°; C8-S9-C10-C11 -74°; S9-C10-C11-N12 146° | 0.00
- 2: C7-C8-S9-C10 157°; C8-S9-C10-C11 53°; S9-C10-C11-N12 -126° | 0.49
- 3: C7-C8-S9-C10 -82°; C8-S9-C10-C11 59°; S9-C10-C11-N12 -111° | 1.00
- 4: C7-C8-S9-C10 -71°; C8-S9-C10-C11 -56°; S9-C10-C11-N12 124° | 1.38
- 5: C7-C8-S9-C10 71°; C8-S9-C10-C11 -60°; S9-C10-C11-N12 -67° | 1.47